Enthalpies of homolysis of N=Cc1ccccc1, computed (gas phase, 298.15 K, from a machine-learned potential, ±0.5 kcal/mol)

bond	radicals formed	enthalpy of homolysis (kcal/mol)
N-H	[N]=Cc1ccccc1 + [H]	91.4
C-H	N=[C]c1ccccc1 + [H]	97.0
C-C	[CH]=N + [c]1ccccc1	104.6
C-H	N=Cc1c[c]ccc1 + [H]	112.6
C-H	N=Cc1cc[c]cc1 + [H]	112.8
C-H	N=Cc1[c]cccc1 + [H]	113.0